## Geometry (calculated, gas phase, Å, at the energy minimum)

27
C9H11N3O3S
O -3.2978 2.1224 -1.5713
C 0.4857 -1.6882 0.5587
H -3.8611 1.0606 0.9664
H -2.3853 0.0577 1.1164
O 4.5033 0.0023 2.1608
H 5.0230 0.8030 2.0615
H 0.2422 1.0232 -3.1762
S -2.3192 1.6335 -0.6415
H 2.7678 -1.6355 1.9610
C -1.1415 0.6423 -1.5836
C -0.4434 1.5913 -2.5513
C 2.6022 -0.7346 1.3836
C -3.1130 0.4799 0.4315
H 0.8913 -4.8620 2.3897
N -0.5117 -1.3505 -0.2270
H 1.5285 1.2621 -0.2436
C 0.9764 0.3460 -0.1532
N 3.3981 0.2550 1.3472
H 0.1193 2.3471 -2.0061
H -1.1719 2.0935 -3.1826
N 1.4250 -0.6850 0.6387
O -1.5753 2.5614 0.1631
C 0.6296 -2.9150 1.2562
C -0.2118 -0.0832 -0.6773
C 0.7768 -3.9470 1.8627
H -1.7530 -0.0843 -2.1189
H -3.5840 -0.2961 -0.1649
SMILES: C#Cc1nc([C@H](C)S(C)(=O)=O)cn1/C=N/O

28
C8H12N4O3S
O 2.5754 1.2207 0.8696
H 0.6971 -0.4258 1.5680
H 1.2965 -0.5620 -1.4270
C 1.2217 1.3519 0.5066
H -5.3489 1.7910 -2.9094
H 0.5377 -3.9362 1.1724
H 0.7014 2.0250 1.1983
H -0.6566 -2.7364 1.2851
H 2.7974 3.1860 1.4878
H -3.8033 -0.6698 0.6256
O -0.6608 -2.4249 -1.2692
C 1.3080 -0.9651 -0.4133
O 1.5713 -3.4852 -1.0369
C 0.5837 -0.0280 0.5602
H 2.3350 -1.1137 -0.0908
C -4.5789 1.4294 -2.2735
C -3.6927 1.0228 -1.5656
C -2.6723 0.5281 -0.7121
H 4.2782 2.2814 1.1026
C -0.8757 0.0707 0.2667
N -2.9224 -0.2934 0.3249
N -1.3761 0.7840 -0.7750
H 3.2271 2.8659 -0.2073
N 0.2867 -2.9733 1.0022
H 1.1267 1.7695 -0.5019
S 0.5756 -2.5759 -0.5660
N -1.7805 -0.5948 0.9707
C 3.2486 2.4580 0.8073
SMILES: C#Cc1nc([C@H](COC)CS(N)(=O)=O)n[nH]1

21
C9H3F2N5O2
H 2.6719 1.0700 3.0981
C -0.8728 -0.7566 0.5166
O 0.2358 -1.6209 0.6225
H -1.1049 3.9258 -4.7718
C -0.0432 -2.8548 1.0309
C -0.8826 3.3670 -3.8969
N -0.9974 0.8335 -1.3523
C 1.3571 1.2045 1.2630
C 2.0566 1.1373 2.2358
N -1.2124 -3.3481 1.2982
C -0.3319 1.9895 -1.7355
C -0.4484 0.4452 -0.2406
F 1.5016 3.2261 -0.7079
N 0.4369 -4.8344 1.5635
F -1.2691 -0.4205 1.7783
C 0.6254 2.2618 -0.8044
C -0.6363 2.7272 -2.9055
H -1.7021 -1.2412 0.0052
N 0.9756 -3.7616 1.1946
O -0.9310 -4.6366 1.6444
N 0.5712 1.2868 0.1640
SMILES: C#Cc1nc([C@H](F)Oc2nnon2)n(C#C)c1F

30
C12H13N3OSi
H 0.8673 3.0019 1.5265
C 0.7876 2.0539 0.9914
C -0.5769 -1.1769 -2.0130
H -2.1551 3.4642 1.1115
H 1.8469 -1.3075 3.3699
H 1.5873 1.4014 1.3365
C -1.9536 2.7093 -0.8284
H -0.5694 0.2609 3.4867
O -2.4563 -0.5327 0.1116
N 1.8071 -2.0485 -1.0394
H 3.3898 -2.8767 -2.8034
C 1.4391 -2.1773 -2.3150
H 2.0658 -3.8731 -3.4228
Si -0.8901 1.3111 1.2752
C -2.1934 2.5069 0.5907
H -3.1831 2.0717 0.7298
C -1.2716 -0.2347 0.1885
C 1.3035 -1.3648 1.1680
C -0.2870 -0.9551 -0.6662
C 2.3977 -2.8507 -3.2418
C -1.2978 0.9412 3.0482
C 0.9405 -1.4385 -0.2189
H 0.9406 2.2577 -0.0693
N -1.6907 2.8038 -1.9521
C 1.5818 -1.3317 2.3413
H 2.4139 -2.3362 -4.1990
H -2.2819 0.4770 3.1147
N 0.2685 -1.7770 -2.8393
H -1.5199 -0.8368 -2.4224
H -1.3105 1.8572 3.6403
SMILES: C#Cc1nc(C)ncc1C(=O)[Si](C)(C)CC#N